Computed heats of reaction (isolated molecules, 298.15 K, ±2 to 6 kJ/mol):

| reaction | type | ΔH (kJ/mol) |
| --- | --- | --- |
| CC(=O)SCC(=O)O + ClCl → CC(=O)SC(Cl)C(=O)O + Cl | chlorination of a saturated carbon | -91.0 |
| N#CC(O)(CC1CCC1)c1ccccc1 + [H][H] → CCCCCC(O)(C#N)c1ccccc1 | opening of the four-membered ring with hydrogen | -138.9 |
| CC1CC(C(C)C)CCC1=O + NO → CC1CC(C(C)C)CCC1=NO + O | oxime formation | -43.4 |
| CS(=O)BCc1ccc(F)cc1 + O[N+](=O)[O-] → CS(=O)BCc1ccc(F)c([N+](=O)[O-])c1 + O | nitration of the aromatic ring with nitric acid | -95.0 |
| c1nnnc2c1NC1CCC21 + ClCl → Clc1nnnc2c1NC1CCC21 + Cl | chlorination of the aromatic ring | -128.1 |
| CN(C)c1cc(F)c(C#N)c(NS(=O)(=O)c2nnsn2)c1C(N)O + O[N+](=O)[O-] → CN(C)c1c(C(N)O)c(NS(=O)(=O)c2nnsn2)c(C#N)c(F)c1[N+](=O)[O-] + O | nitration of the aromatic ring with nitric acid | -64.9 |
| C#Cc1cc(C)oc1C(=O)O + ClCl → C#Cc1cc(CCl)oc1C(=O)O + Cl | chlorination of a saturated carbon | -101.2 |
| COP(OC)OC + ClCl → COP(OC)OCCl + Cl | chlorination of a saturated carbon | -129.0 |
| CC(C)c1cnc(S(C)(=O)=O)nc1 + O[N+](=O)[O-] → CC(C)c1cnc(S(C)(=O)=O)nc1[N+](=O)[O-] + O | nitration of the aromatic ring with nitric acid | -100.6 |
| CC=NCc1ccc(F)cc1 + ClCl → Fc1ccc(CN=CCCl)cc1 + Cl | chlorination of a saturated carbon | -108.9 |
| CC(=O)OC1CCC(=O)C(C(=O)O)C1 + ClCl → CC(=O)OC1CCC(=O)C(C(=O)O)C1Cl + Cl | chlorination of a saturated carbon | -118.2 |